**Effects of one substituent, calculated (isolated molecules, 298.15 K, machine-learned potential, ±2 kJ/mol)**

Bond dissociation enthalpy:

substituent,molecule,product,bond dissociation enthalpy (kJ/mol)
cyclopropyl,FCNc1cccc(C2CC2)c1,F[CH]Nc1cccc(C2CC2)c1 + [H],412
aminomethyl,NCc1cccc(NCF)c1,NCc1cccc(N[CH]F)c1 + [H],412
methoxy,COc1cccc(NCF)c1,COc1cccc(N[CH]F)c1 + [H],412
dimethylamino,CN(C)c1cccc(NCF)c1,CN(C)c1cccc(N[CH]F)c1 + [H],412
hydroxy,Oc1cccc(NCF)c1,Oc1cccc(N[CH]F)c1 + [H],412
ethyl,CCc1cccc(NCF)c1,CCc1cccc(N[CH]F)c1 + [H],412
H,FCNc1ccccc1,F[CH]Nc1ccccc1 + [H],412
acetyl,CC(=O)c1cccc(NCF)c1,CC(=O)c1cccc(N[CH]F)c1 + [H],412
amino,Nc1cccc(NCF)c1,Nc1cccc(N[CH]F)c1 + [H],412
benzyl,FCNc1cccc(Cc2ccccc2)c1,F[CH]Nc1cccc(Cc2ccccc2)c1 + [H],412
acetamido,CC(=O)Nc1cccc(NCF)c1,CC(=O)Nc1cccc(N[CH]F)c1 + [H],412
tert-butyl,CC(C)(C)c1cccc(NCF)c1,CC(C)(C)c1cccc(N[CH]F)c1 + [H],413
mercapto,FCNc1cccc(S)c1,F[CH]Nc1cccc(S)c1 + [H],413
hydroxymethyl,OCc1cccc(NCF)c1,OCc1cccc(N[CH]F)c1 + [H],413
isopropyl,CC(C)c1cccc(NCF)c1,CC(C)c1cccc(N[CH]F)c1 + [H],413
vinyl,C=Cc1cccc(NCF)c1,C=Cc1cccc(N[CH]F)c1 + [H],413
phenyl,FCNc1cccc(-c2ccccc2)c1,F[CH]Nc1cccc(-c2ccccc2)c1 + [H],413
methyl,Cc1cccc(NCF)c1,Cc1cccc(N[CH]F)c1 + [H],413
methoxycarbonyl,COC(=O)c1cccc(NCF)c1,COC(=O)c1cccc(N[CH]F)c1 + [H],413
ethynyl,C#Cc1cccc(NCF)c1,C#Cc1cccc(N[CH]F)c1 + [H],413
methylthio,CSc1cccc(NCF)c1,CSc1cccc(N[CH]F)c1 + [H],413
trifluoromethyl,FCNc1cccc(C(F)(F)F)c1,F[CH]Nc1cccc(C(F)(F)F)c1 + [H],413
carboxy,O=C(O)c1cccc(NCF)c1,O=C(O)c1cccc(N[CH]F)c1 + [H],413
cyano,N#Cc1cccc(NCF)c1,N#Cc1cccc(N[CH]F)c1 + [H],413
bromo,FCNc1cccc(Br)c1,F[CH]Nc1cccc(Br)c1 + [H],413
nitro,O=[N+]([O-])c1cccc(NCF)c1,O=[N+]([O-])c1cccc(N[CH]F)c1 + [H],413
chloro,FCNc1cccc(Cl)c1,F[CH]Nc1cccc(Cl)c1 + [H],413
carbamoyl,NC(=O)c1cccc(NCF)c1,NC(=O)c1cccc(N[CH]F)c1 + [H],414
methylsulfonyl,CS(=O)(=O)c1cccc(NCF)c1,CS(=O)(=O)c1cccc(N[CH]F)c1 + [H],414
formyl,O=Cc1cccc(NCF)c1,O=Cc1cccc(N[CH]F)c1 + [H],414
fluoro,FCNc1cccc(F)c1,F[CH]Nc1cccc(F)c1 + [H],414
acetoxy,CC(=O)Oc1cccc(NCF)c1,CC(=O)Oc1cccc(N[CH]F)c1 + [H],414

Oxime formation with NO:

substituent,molecule,product,reaction enthalpy (kJ/mol)
nitro,O=C(CBr)C[N+](=O)[O-],O=[N+]([O-])CC(CBr)=NO + O,-60
trifluoromethyl,O=C(CBr)CC(F)(F)F,ON=C(CBr)CC(F)(F)F + O,-59
methylsulfonyl,CS(=O)(=O)CC(=O)CBr,CS(=O)(=O)CC(CBr)=NO + O,-57
bromo,O=C(CBr)CBr,ON=C(CBr)CBr + O,-56
chloro,O=C(CCl)CBr,ON=C(CCl)CBr + O,-56
carbamoyl,NC(=O)CC(=O)CBr,NC(=O)CC(CBr)=NO + O,-56
benzyl,O=C(CBr)CCc1ccccc1,ON=C(CBr)CCc1ccccc1 + O,-55
fluoro,O=C(CF)CBr,ON=C(CF)CBr + O,-55
4-cyanophenyl,N#Cc1ccc(CC(=O)CBr)cc1,N#Cc1ccc(CC(CBr)=NO)cc1 + O,-54
mercapto,O=C(CS)CBr,ON=C(CS)CBr + O,-54
carboxy,O=C(O)CC(=O)CBr,O=C(O)CC(CBr)=NO + O,-54
vinyl,C=CCC(=O)CBr,C=CCC(CBr)=NO + O,-54
H,CC(=O)CBr,CC(CBr)=NO + O,-53
acetamido,CC(=O)NCC(=O)CBr,CC(=O)NCC(CBr)=NO + O,-53
dimethylamino,CN(C)CC(=O)CBr,CN(C)CC(CBr)=NO + O,-53
methoxycarbonyl,COC(=O)CC(=O)CBr,COC(=O)CC(CBr)=NO + O,-53
cyano,N#CCC(=O)CBr,N#CCC(CBr)=NO + O,-52
phenyl,O=C(CBr)Cc1ccccc1,ON=C(CBr)Cc1ccccc1 + O,-52
tert-butyl,CC(C)(C)CC(=O)CBr,CC(C)(C)CC(CBr)=NO + O,-52
ethynyl,C#CCC(=O)CBr,C#CCC(CBr)=NO + O,-52
methylthio,CSCC(=O)CBr,CSCC(CBr)=NO + O,-52
cyclopropyl,O=C(CBr)CC1CC1,ON=C(CBr)CC1CC1 + O,-52
2-thienyl,O=C(CBr)Cc1cccs1,ON=C(CBr)Cc1cccs1 + O,-52
methoxy,COCC(=O)CBr,COCC(CBr)=NO + O,-52
dimethoxyphosphoryloxy,COP(=O)(OC)OCC(=O)CBr,COP(=O)(OC)OCC(CBr)=NO + O,-51
amino,NCC(=O)CBr,NCC(CBr)=NO + O,-51
nitrosooxy,O=NOCC(=O)CBr,O=NOCC(CBr)=NO + O,-50
isopropyl,CC(C)CC(=O)CBr,CC(C)CC(CBr)=NO + O,-50
ethyl,CCCC(=O)CBr,CCCC(CBr)=NO + O,-50
methyl,CCC(=O)CBr,CCC(CBr)=NO + O,-49
aminomethyl,NCCC(=O)CBr,NCCC(CBr)=NO + O,-49
acetoxy,CC(=O)OCC(=O)CBr,CC(=O)OCC(CBr)=NO + O,-49
hydroxymethyl,O=C(CBr)CCO,OCCC(CBr)=NO + O,-46
hydroxy,O=C(CO)CBr,OCC(CBr)=NO + O,-44